Electron affinities of radicals, calculated (isolated molecules, 298.15 K, machine-learned potential, ±0.5 kcal/mol):

radical	anion	electron affinity (kcal/mol)
COS(=O)(=O)c1cccc([O])c1	COS(=O)(=O)c1cccc([O-])c1	69.6